# Conformers (calculated, isolated molecules, atoms numbered as in the SMILES, hydrogens last, from a machine-learned potential, ±0.1 kcal/mol)

## COc1ccc(CCO)o1

| conformer | shape | ΔE (kcal/mol) |
| --- | --- | --- |
| 1 | C1-O2-C3-C4 0°; C5-C6-C7-C8 121°; C6-C7-C8-O9 72°; C7-C8-O9-H20 -54° | 0.00 |
| 2 | C1-O2-C3-C4 0°; C5-C6-C7-C8 -114°; C6-C7-C8-O9 179°; C7-C8-O9-H20 177° | 1.12 |
| 3 | C1-O2-C3-C4 1°; C5-C6-C7-C8 -114°; C6-C7-C8-O9 67°; C7-C8-O9-H20 -170° | 1.56 |
| 4 | C1-O2-C3-C4 176°; C5-C6-C7-C8 116°; C6-C7-C8-O9 69°; C7-C8-O9-H20 -52° | 1.85 |
| 5 | C1-O2-C3-C4 -1°; C5-C6-C7-C8 -19°; C6-C7-C8-O9 67°; C7-C8-O9-H20 176° | 2.15 |

## COc1ccc(CN)o1

| conformer | shape | ΔE (kcal/mol) |
| --- | --- | --- |
| 1 | C1-O2-C3-C4 0°; C5-C6-C7-N8 115°; C6-C7-N8-H17 61° | 0.00 |
| 2 | C1-O2-C3-C4 -1°; C5-C6-C7-N8 -15°; C6-C7-N8-H17 173° | 1.29 |
| 3 | C1-O2-C3-C4 178°; C5-C6-C7-N8 111°; C6-C7-N8-H17 60° | 1.69 |
| 4 | C1-O2-C3-C4 -177°; C5-C6-C7-N8 -15°; C6-C7-N8-H17 -68° | 3.01 |

## COc1ccc(Cc2ccccc2)o1

| conformer | shape | ΔE (kcal/mol) |
| --- | --- | --- |
| 1 | C1-O2-C3-C4 0°; C5-C6-C7-C8 -4°; C6-C7-C8-C9 92° | 0.00 |
| 2 | C1-O2-C3-C4 1°; C5-C6-C7-C8 -108°; C6-C7-C8-C9 -105° | 0.53 |
| 3 | C1-O2-C3-C4 2°; C5-C6-C7-C8 -110°; C6-C7-C8-C9 97° | 0.57 |
| 4 | C1-O2-C3-C4 -2°; C5-C6-C7-C8 105°; C6-C7-C8-C9 -103° | 0.62 |

## COc1ccc(OC(C)=O)o1

| conformer | shape | ΔE (kcal/mol) |
| --- | --- | --- |
| 1 | C1-O2-C3-C4 0°; C5-C6-O7-C8 1°; C6-O7-C8-C9 -180° | 0.00 |
| 2 | C1-O2-C3-C4 -128°; C5-C6-O7-C8 105°; C6-O7-C8-C9 179° | 0.95 |
| 3 | C1-O2-C3-C4 -122°; C5-C6-O7-C8 6°; C6-O7-C8-C9 -179° | 1.19 |
| 4 | C1-O2-C3-C4 180°; C5-C6-O7-C8 0°; C6-O7-C8-C9 180° | 1.83 |

## COc1ccc(Oc2ccccc2)o1

| conformer | shape | ΔE (kcal/mol) |
| --- | --- | --- |
| 1 | C1-O2-C3-C4 0°; C5-C6-O7-C8 -109°; C6-O7-C8-C9 12° | 0.00 |
| 2 | C1-O2-C3-C4 -139°; C5-C6-O7-C8 103°; C6-O7-C8-C9 -4° | 1.00 |
| 3 | C1-O2-C3-C4 1°; C5-C6-O7-C8 4°; C6-O7-C8-C9 80° | 1.70 |
| 4 | C1-O2-C3-C4 179°; C5-C6-O7-C8 6°; C6-O7-C8-C9 75° | 3.46 |

## COc1ccc(S(C)(=O)=O)o1

| conformer | shape | ΔE (kcal/mol) |
| --- | --- | --- |
| 1 | C1-O2-C3-C4 2°; C5-C6-S7-C8 113° | 0.00 |
| 2 | C1-O2-C3-C4 -172°; C5-C6-S7-C8 -108° | 0.69 |